Conformers of COC[C@@H](O)/C=C\c1ccc(OC)cc1 (computed, isolated molecules, atoms numbered as in the SMILES, hydrogens last, ±0.1 kcal/mol)

conformer: shape | relative energy (kcal/mol)
- 1: C1-O2-C3-C4 -176°; O2-C3-C4-O5 57°; C3-C4-O5-H22 -45°; C3-C4-C6-C7 143°; C6-C7-C8-C9 36°; hydrogen bond O5-H···O2 2.21 Å | 0.00
- 2: C1-O2-C3-C4 175°; O2-C3-C4-O5 -60°; C3-C4-O5-H22 53°; C3-C4-C6-C7 147°; C6-C7-C8-C9 35° | 0.17
- 3: C1-O2-C3-C4 -176°; O2-C3-C4-O5 58°; C3-C4-O5-H22 -48°; C3-C4-C6-C7 70°; C6-C7-C8-C9 50°; hydrogen bond O5-H···O2 2.26 Å | 1.32
- 4: C1-O2-C3-C4 -176°; O2-C3-C4-O5 58°; C3-C4-O5-H22 -47°; C3-C4-C6-C7 78°; C6-C7-C8-C9 51°; hydrogen bond O5-H···O2 2.25 Å | 1.34
- 5: C1-O2-C3-C4 76°; O2-C3-C4-O5 52°; C3-C4-O5-H22 -36°; C3-C4-C6-C7 93°; C6-C7-C8-C9 56°; hydrogen bond O5-H···O2 2.21 Å | 1.89